Enthalpies of isomers (calculated, gas phase, 298.15 K)

**C13H18N4O3 (±0.013 eV)**

isomer	enthalpy above the lowest of these (eV)
O=C(Cc1nccnn1)[C@]12CNCO[C@@H]1CCCCO2	0.108
O=C(Cc1nccnn1)[C@]12CNCO[C@H]1CCCCO2	0.000

**C9H8BrF3O (±0.03 eV)**

isomer	enthalpy above the lowest of these (eV)
OC[C@H](Br)c1ccc(C(F)(F)F)cc1	0.139
O[C@H](Br)Cc1ccc(C(F)(F)F)cc1	0.000

**C7H12O3 (±0.009 eV)**

isomer	enthalpy above the lowest of these (eV)
CO/C=C\OCCC(C)=O	0.007
CO/C=C/OCCC(C)=O	0.000

**C16H24N4O2 (±0.014 eV)**

isomer	enthalpy above the lowest of these (eV)
N[C@H]1[C@H](CC(=O)[C@H]2CCCc3ccnnc32)CCN[C@H]1CO	0.126
N[C@H]1[C@H](CC(=O)[C@@H]2CCCc3ccnnc32)CCN[C@H]1CO	0.090
N[C@H]1[C@@H](CC(=O)[C@H]2CCCc3ccnnc32)CCN[C@H]1CO	0.059
N[C@H]1[C@H](CC(=O)[C@H]2CCCc3ccnnc32)CCN[C@@H]1CO	0.000

**C7H10O4S (±0.02 eV)**

isomer	enthalpy above the lowest of these (eV)
CS(=O)(=O)[C@H]1[C@H]2[C@H](CC(=O)O)[C@H]21	2.177
COC(=O)/C=C\[C@H](C=O)[S@@](C)=O	1.748
CS(=O)(=O)c1ccc(CCO)o1	1.481
CS[C@H](O)/C=C/C(=O)CC(=O)O	0.451
CSCOC(=O)/C=C\CC(=O)O	0.125
COC(=O)[C@H]1C[C@@H](SC)C(=O)O1	0.000

**C14H15NO (±0.011 eV)**

isomer	enthalpy above the lowest of these (eV)
N#Cc1ccc(CO/C=C\C2CCC2)cc1	0.040
N#Cc1ccc(CO/C=C/C2CCC2)cc1	0.000

**C12H9NO4 (±0.012 eV)**

isomer	enthalpy above the lowest of these (eV)
C#C[C@H]1COC(=O)[C@H]1c1ccc([N+](=O)[O-])cc1	0.057
C#C[C@H]1COC(=O)[C@@H]1c1ccc([N+](=O)[O-])cc1	0.000

**C8H8ClNS (±0.009 eV)**

isomer	enthalpy above the lowest of these (eV)
ClC/C=C\C=N/c1cccs1	0.272
ClC/C=C/C=N\c1cccs1	0.185
ClC/C=C\C=N\c1cccs1	0.060
ClC/C=C/C=N/c1cccs1	0.000